Reaction energies, computed (isolated molecules, 298.15 K, ±0.03 eV)

reaction	type	ΔH (eV)	Gibbs energy of reaction (eV)
NCCC(=O)C=C(O)c1ccco1 + ClCl (chlorine) ⇌ NCCC(=O)C=C(O)c1ccc(Cl)o1 + Cl (hydrogen chloride)	chlorination of the aromatic ring	-1.086	-1.073
NCCC(=O)C=C(O)c1ccco1 + CN (methylamine) ⇌ CN=C(C=C(O)c1ccco1)CCN + O (water)	imine formation with methylamine	0.135	0.184
NCCC(=O)C=C(O)c1ccco1 + ClCl (chlorine) ⇌ NCCC(=O)C=C(O)c1cc(Cl)co1 + Cl (hydrogen chloride)	chlorination of the aromatic ring	-1.102	-1.075
NCCC(=O)C=C(O)c1ccco1 + O[N+](=O)[O-] (nitric acid) ⇌ NCCC(=O)C=C(O)c1occc1[N+](=O)[O-] + O (water)	nitration of the aromatic ring with nitric acid	-0.855	-0.785
CC(=O)COC(=O)C=CBr + ClCl (chlorine) ⇌ CC(=O)C(Cl)OC(=O)C=CBr + Cl (hydrogen chloride)	chlorination of a saturated carbon	-1.157	-1.149
CC(=O)COC(=O)C=CBr + O (water) ⇌ CC(=O)COC(=O)CC(O)Br	addition of water to the C=C bond	-0.667	-0.131
CC(=O)COC(=O)C=CBr + CN (methylamine) ⇌ CN=C(C)COC(=O)C=CBr + O (water)	imine formation with methylamine	0.000	0.025
CC(=O)COC(=O)C=CBr + Cl (hydrogen chloride) ⇌ CC(=O)COC(=O)C=CCl + Br (hydrogen bromide)	exchange of bromine for chlorine	0.040	0.039
C=Cc1oc(C(F)(F)F)cc1C(C)(C)C + C (methane) ⇌ C=Cc1oc(C)cc1C(C)(C)C + FC(F)F (fluoroform)	exchange of groups with methane	0.042	-0.043
C=Cc1oc(C(F)(F)F)cc1C(C)(C)C + Cl (hydrogen chloride) ⇌ CC(C)(C)c1cc(C(F)(F)F)oc1CCCl	addition of hydrogen chloride to the C=C bond	-0.519	-0.061
C=Cc1oc(C(F)(F)F)cc1C(C)(C)C + C (methane) ⇌ C=C (ethylene) + Cc1oc(C(F)(F)F)cc1C(C)(C)C	exchange of groups with methane	0.316	0.255
C=Cc1oc(C(F)(F)F)cc1C(C)(C)C + Br (hydrogen bromide) ⇌ CC(C)(C)c1cc(C(F)(F)F)oc1CCBr	addition of hydrogen bromide to the C=C bond	-0.617	-0.127
O=C(CO)c1cccc(C2CC2)c1 + CO (methanol) ⇌ COC(O)(CO)c1cccc(C2CC2)c1	addition of methanol to the carbonyl group	-0.341	0.229
O=C(CO)c1cccc(C2CC2)c1 + C#N (hydrogen cyanide) ⇌ N#CC(O)(CO)c1cccc(C2CC2)c1	addition of hydrogen cyanide to the carbonyl group	-0.356	0.144
O=C(CO)c1cccc(C2CC2)c1 + O[N+](=O)[O-] (nitric acid) ⇌ O=C(CO)c1cccc(C2CC2)c1[N+](=O)[O-] + O (water)	nitration of the aromatic ring with nitric acid	-0.944	-0.880
O=C(CO)c1cccc(C2CC2)c1 + C (methane) ⇌ CC(=O)c1cccc(C2CC2)c1 + CO (methanol)	exchange of groups with methane	0.296	0.190
CC(=O)OC1CC(N(C)C)OC1=O + C (methane) ⇌ CC (ethane) + CN(C)C1CC(OC=O)C(=O)O1	exchange of groups with methane	0.470	0.438
CC(=O)OC1CC(N(C)C)OC1=O + ClCl (chlorine) ⇌ CC(=O)OC1C(=O)OC(N(C)C)C1Cl + Cl (hydrogen chloride)	chlorination of a saturated carbon	-1.171	-1.161
CC(=O)OC1CC(N(C)C)OC1=O + O (water) ⇌ CC(=O)O (acetic acid) + CN(C)C1CC(O)C(=O)O1	hydrolysis of the C(=O)-O bond	0.029	-0.050
CC(=O)OC1CC(N(C)C)OC1=O + ClCl (chlorine) ⇌ CC(=O)OC1(Cl)CC(N(C)C)OC1=O + Cl (hydrogen chloride)	chlorination of a saturated carbon	-1.194	-1.147
C=CCN1CC1N + ClCl (chlorine) ⇌ C=CC(Cl)N1CC1N + Cl (hydrogen chloride)	chlorination of a saturated carbon	-1.424	-1.394
C=CCN1CC1N + C=CC=C (1,3-butadiene) ⇌ NC1CN1CC1CC=CCC1	Diels-Alder reaction with 1,3-butadiene	-1.741	-1.114
C=CCN1CC1N + BrBr (bromine) ⇌ NC1CN1CC(Br)CBr	addition of bromine to the C=C bond	-1.355	-0.857
C=CCN1CC1N + Br (hydrogen bromide) ⇌ CC(Br)CN1CC1N	addition of hydrogen bromide to the C=C bond	-0.885	-0.415
O=c1cc(CCl)cc[nH]1 + ClCl (chlorine) ⇌ O=c1cc(C(Cl)Cl)cc[nH]1 + Cl (hydrogen chloride)	chlorination of a saturated carbon	-1.119	-1.085
O=c1cc(CCl)cc[nH]1 + ClCl (chlorine) ⇌ O=c1cc(CCl)c(Cl)c[nH]1 + Cl (hydrogen chloride)	chlorination of the aromatic ring	-1.105	-1.077
O=c1cc(CCl)cc[nH]1 + C (methane) ⇌ CCl (chloromethane) + Cc1cc[nH]c(=O)c1	exchange of groups with methane	0.079	0.019
O=c1cc(CCl)cc[nH]1 + O (water) ⇌ O=c1cc(CO)cc[nH]1 + Cl (hydrogen chloride)	exchange of chlorine for hydroxyl	0.227	0.245
COc1nc2ccc(SC)cc2[nH]1 + ClCl (chlorine) ⇌ COc1nc2c(Cl)cc(SC)cc2[nH]1 + Cl (hydrogen chloride)	chlorination of the aromatic ring	-1.230	-1.209
COc1nc2ccc(SC)cc2[nH]1 + ClCl (chlorine) ⇌ COc1nc2ccc(SC)c(Cl)c2[nH]1 + Cl (hydrogen chloride)	chlorination of the aromatic ring	-1.270	-1.237
COc1nc2ccc(SC)cc2[nH]1 + ClCl (chlorine) ⇌ COc1nc2ccc(SCCl)cc2[nH]1 + Cl (hydrogen chloride)	chlorination of a saturated carbon	-1.217	-1.172
COc1nc2ccc(SC)cc2[nH]1 + OO (hydrogen peroxide) ⇌ COc1nc2ccc(S(C)=O)cc2[nH]1 + O (water)	oxidation of the sulfur atom with hydrogen peroxide	-2.284	-2.206
C#CCOCc1ccccc1 + O[N+](=O)[O-] (nitric acid) ⇌ C#CCOCc1ccccc1[N+](=O)[O-] + O (water)	nitration of the aromatic ring with nitric acid	-1.228	-1.152
C#CCOCc1ccccc1 + C (methane) ⇌ C#CC (propyne) + COCc1ccccc1 (methoxymethylbenzene)	exchange of groups with methane	0.093	0.021
C#CCOCc1ccccc1 + [H][H] (hydrogen) ⇌ C=CCOCc1ccccc1	hydrogenation of the C#C bond to C=C	-1.810	-1.426
C#CCOCc1ccccc1 + O[N+](=O)[O-] (nitric acid) ⇌ C#CCOCc1ccc([N+](=O)[O-])cc1 + O (water)	nitration of the aromatic ring with nitric acid	-1.319	-1.258
O=C(O)C1COCO1 + ClCl (chlorine) ⇌ O=C(O)C1COC(Cl)O1 + Cl (hydrogen chloride)	chlorination of a saturated carbon	-1.493	-1.465
O=C(O)C1COCO1 + CO (methanol) ⇌ COC(=O)C1COCO1 + O (water)	esterification with methanol	-0.178	-0.146
O=C(O)C1COCO1 + ClCl (chlorine) ⇌ O=C(O)C1OCOC1Cl + Cl (hydrogen chloride)	chlorination of a saturated carbon	-1.356	-1.329
CC(=O)OCC=CF + BrBr (bromine) ⇌ CC(=O)OCC(Br)C(F)Br	addition of bromine to the C=C bond	-1.151	-0.639
CC(=O)OCC=CF + ClCl (chlorine) ⇌ O=C(CCl)OCC=CF + Cl (hydrogen chloride)	chlorination of a saturated carbon	-0.991	-0.950
CC(=O)OCC=CF + O (water) ⇌ CC(=O)OCCC(O)F	addition of water to the C=C bond	-0.974	-0.422
CC(=O)OCC=CF + C (methane) ⇌ CC=CF + COC(C)=O (methyl acetate)	exchange of groups with methane	0.144	0.039